**Tautomeric equilibria, computed (isolated molecules, 298.15 K, machine-learned potential, ±2 kJ/mol)**

tautomer A: tautomer B; ΔH (A to B) (kJ/mol); ΔG (A to B) (kJ/mol)
- C#CN1CC(N=C(C)O)CC1=O: C#CN1CC(NC(C)=O)CC1=O; -52; -53
- C#CN1CC(NC(C)=O)C=C1O: C#CN1CC(NC(C)=O)CC1=O; -89; -89
- C#CN1CC(NC(=C)O)CC1=O: C#CN1CC(NC(C)=O)CC1=O; -104; -108
- C#CN1CC(NC(=C)O)C=C1O: C#CN1CC(NC(C)=O)CC1=O; -193; -197
- CN(C)COC(O)=C(N)N(C)C: CN(C)COC(=O)C(N)N(C)C; -98; -95
- CN(C)COC(O)C(=N)N(C)C: CN(C)COC(=O)C(N)N(C)C; -46; -49
- CCNC(O)=C(N)[N+](=O)[O-]: CCNC(=O)C(N)[N+](=O)[O-]; -32; -36
- CCN=C(O)C(N)[N+](=O)[O-]: CCNC(=O)C(N)[N+](=O)[O-]; -66; -67
- CCNC(O)C(=N)[N+](=O)[O-]: CCNC(=O)C(N)[N+](=O)[O-]; -114; -115
- CCN=C(O)C(N)=[N+]([O-])O: CCNC(=O)C(N)[N+](=O)[O-]; -64; -67